**Enthalpies of homolysis of C=CCCCCOC(F)(F)F (computed, isolated molecules, 298.15 K, machine-learned potential, ±0.5 kcal/mol)**

bond: radicals formed | enthalpy of homolysis (kcal/mol)
C-C: allyl radical ([CH2]C=C) + [CH2]CCOC(F)(F)F | 75.1
C-H: C=C[CH]CCCOC(F)(F)F + hydrogen atom ([H]) | 85.5
C-C: [CH2]CC=C + [CH2]COC(F)(F)F | 91.0
C-C: [CH2]CCC=C + [CH2]OC(F)(F)F | 91.6
C-H: C=CCCC[CH]OC(F)(F)F + hydrogen atom ([H]) | 98.8
C-H: C=CC[CH]CCOC(F)(F)F + hydrogen atom ([H]) | 99.6
C-O: [CH2]CCCC=C + [O]C(F)(F)F | 100.0
C-H: C=CCC[CH]COC(F)(F)F + hydrogen atom ([H]) | 100.0
C-C: vinyl radical ([CH]=C) + [CH2]CCCOC(F)(F)F | 100.4
C-O: C=CCCCC[O] + F[C](F)F | 105.5
C-H: C=[C]CCCCOC(F)(F)F + hydrogen atom ([H]) | 107.7
C-H: [CH]=CCCCCOC(F)(F)F + hydrogen atom ([H]) | 111.1
C-F: C=CCCCCO[C](F)F + fluorine atom ([F]) | 128.3